# Geometry (calculated, gas phase, Å, at the energy minimum)

## CCC/C(COC)=N\O, C6H13NO2

Rotational constants (GHz): 2.018, 1.010, 0.766

22
C6H13NO2
H -0.6432 -3.2887 -0.3496
C -1.2382 2.1178 1.9718
C -0.0750 -2.9158 -1.2021
H -0.6834 3.0429 2.1511
H -1.6108 2.1307 0.9446
H 0.6212 -3.6949 -1.5090
C 0.6553 -1.6299 -0.8472
H 1.2805 1.9194 1.4888
H 1.2308 -1.2742 -1.7019
H -0.8956 -0.8639 0.4473
O -0.4256 0.9883 2.2194
C -0.3181 -0.5297 -0.4157
H 0.8223 2.0455 -2.6689
H -2.0774 2.0600 2.6579
H -0.7746 -2.7486 -2.0212
H -1.0106 -0.3209 -1.2308
N 0.8037 1.6241 -0.8579
C 0.7291 0.9787 1.4057
H 1.3502 0.1669 1.7855
O 0.4901 1.2853 -2.1874
H 1.3670 -1.8196 -0.0404
C 0.4023 0.7264 -0.0402

## CCC/C([SiH3])=N/O, C4H11NOSi

Rotational constants (GHz): 3.507, 1.144, 0.928

18
C4H11NOSi
H -0.7689 1.1875 -0.8873
H -2.5098 2.4998 0.3399
H -0.0286 -0.8682 -2.4123
C -2.2799 1.4724 0.6171
C 0.8499 -0.7418 0.1440
H 3.5666 -1.2743 1.2302
H -0.5590 -0.4301 1.7008
N 1.7466 -0.8617 1.0503
H 1.7477 -2.3989 -1.8857
H -2.4013 1.3801 1.6964
H -1.2592 -1.0263 0.1953
H -0.1441 1.7708 0.6419
C -0.8696 1.0879 0.1964
O 2.9849 -1.2065 0.4701
C -0.5187 -0.3392 0.6142
H -3.0167 0.8240 0.1427
Si 1.2437 -1.0318 -1.6796
H 2.2164 -0.0438 -2.1745